Calculated vibrations (isolated molecules, harmonic):

**COC(=O)c1ccc(NC(C)=O)[nH]1, C8H10N2O3**

Harmonic vibrations (cm^-1): 43, 56, 65, 86, 109, 113, 157, 185, 202, 292, 334, 336, 377, 425, 483, 520, 584, 610, 614, 668, 702, 776, 783, 788, 806, 873, 956, 967, 1010, 1037, 1039, 1059, 1061, 1155, 1186, 1223, 1245, 1267, 1288, 1361, 1406, 1437, 1455, 1479, 1482, 1496, 1500, 1510, 1552, 1562, 1648, 1740, 1767, 3058, 3064, 3138, 3145, 3159, 3178, 3250, 3273, 3602, 3661
Zero-point energy: 113.5 kcal/mol
Entropy at 298.15 K (vibrations below 60 cm^-1 counted as 60): 479.7 J/(mol K)
Rotational constants (GHz): 2.107, 0.386, 0.328

**CC(C)CCCCCC(N)=O, C9H19NO**

Harmonic vibrations (cm^-1): 24, 26, 42, 86, 98, 110, 153, 190, 219, 234, 254, 272, 282, 362, 397, 439, 450, 510, 519, 613, 662, 737, 767, 821, 841, 889, 918, 930, 964, 976, 1024, 1035, 1072, 1079, 1082, 1098, 1156, 1160, 1204, 1222, 1229, 1273, 1289, 1309, 1327, 1336, 1343, 1369, 1378, 1403, 1406, 1416, 1422, 1425, 1472, 1483, 1486, 1494, 1496, 1501, 1511, 1512, 1518, 1628, 1768, 3000, 3009, 3012, 3022, 3024, 3027, 3033, 3041, 3043, 3054, 3074, 3079, 3095, 3099, 3100, 3108, 3116, 3609, 3750
Zero-point energy: 171.6 kcal/mol
Entropy at 298.15 K (vibrations below 60 cm^-1 counted as 60): 494.6 J/(mol K)
Rotational constants (GHz): 2.610, 0.326, 0.310